Computed electron affinities of radicals (gas phase, 298.15 K, ±2 kJ/mol):

radical: anion; electron affinity (kJ/mol)
CCCOC(=O)[CH]C(=O)OC: CCCOC(=O)[CH-]C(=O)OC; 266
CCCOC(=O)[CH]C(F)(F)F: CCCOC(=O)[CH-]C(F)(F)F; 262